Calculated positions (Å) and forces (kJ/mol/Å, ±0.9), a distorted molecule. Atoms in the order of the SMILES, hydrogens last

C=C[C@H](F)C[C@@H](C=C)C(C)=O:

Energy above the relaxed shape: 641.7 kJ/mol

{"atoms": ["C", "C", "C", "F", "C", "C", "C", "C", "C", "C", "O", "H", "H", "H", "H", "H", "H", "H", "H", "H", "H", "H", "H", "H"],
 "positions": [[0.012, 0.177, 2.796], [-0.629, 0.758, 2.108], [-1.63, 0.421, 1.203], [-2.067, -1.033, 1.526], [-1.511, 0.618, -0.234], [-0.181, -0.208, -0.791], [-0.125, -0.329, -2.169], [0.08, -1.679, -2.828], [0.963, 0.69, -0.502], [2.378, 0.023, 0.036], [1.01, 1.807, -0.548], [-0.121, -0.86, 3.022], [0.818, 0.58, 3.533], [-0.376, 2.007, 1.899], [-2.725, 0.821, 1.319], [-2.349, 0.195, -0.86], [-1.387, 1.581, -0.541], [-0.096, -1.154, -0.237], [-0.167, 0.526, -2.798], [0.098, -1.576, -3.855], [0.114, -2.533, -2.318], [2.142, -0.526, 0.866], [2.516, -0.719, -0.853], [3.289, 0.732, -0.01]],
 "forces": [[1484.2, -1192.3, 1700.6], [-1034.5, 1743.8, -1417.6], [-713.5, -255.3, -27.4], [118.6, 166.6, -97.6], [164.1, -492.2, -272.7], [-176.7, 143.1, 386.0], [46.7, -706.0, -530.7], [-118.1, 892.4, 171.9], [445.9, -762.7, 336.5], [-39.3, 31.6, -550.9], [-120.3, 933.1, -132.5], [-22.4, -66.5, -24.5], [-132.4, -32.8, -165.1], [-73.2, -313.7, 67.1], [210.0, 16.6, 98.2], [47.5, 32.9, 120.9], [39.1, 279.0, -34.4], [-3.1, 27.0, -30.7], [-4.6, 53.1, -41.2], [20.0, -49.4, -188.0], [16.5, -306.2, 187.4], [5.7, -116.0, 229.0], [28.8, 71.1, 158.8], [-189.1, -97.2, 56.7]]}